# Bond dissociation enthalpy by substituent, calculated (gas phase, 298.15 K, ±0.6 kcal/mol)

{"substituent": "4-chlorophenyl", "molecule": "CC(CBr)OC(=O)Cc1ccc(Cl)cc1", "product": "CC(CBr)OC(=O)[CH]c1ccc(Cl)cc1 + [H]", "bond_dissociation_enthalpy_kcal_per_mol": 84.6}
{"substituent": "4-nitrophenyl", "molecule": "CC(CBr)OC(=O)Cc1ccc([N+](=O)[O-])cc1", "product": "CC(CBr)OC(=O)[CH]c1ccc([N+](=O)[O-])cc1 + [H]", "bond_dissociation_enthalpy_kcal_per_mol": 85.9}
{"substituent": "cyanomethyl", "molecule": "CC(CBr)OC(=O)CCC#N", "product": "CC(CBr)OC(=O)[CH]CC#N + [H]", "bond_dissociation_enthalpy_kcal_per_mol": 96.2}
{"substituent": "carboxy", "molecule": "CC(CBr)OC(=O)CC(=O)O", "product": "CC(CBr)OC(=O)[CH]C(=O)O + [H]", "bond_dissociation_enthalpy_kcal_per_mol": 97.3}
{"substituent": "H", "molecule": "CC(=O)OC(C)CBr", "product": "[CH2]C(=O)OC(C)CBr + [H]", "bond_dissociation_enthalpy_kcal_per_mol": 98.6}
{"substituent": "trifluoromethyl", "molecule": "CC(CBr)OC(=O)CC(F)(F)F", "product": "CC(CBr)OC(=O)[CH]C(F)(F)F + [H]", "bond_dissociation_enthalpy_kcal_per_mol": 100.3}